Calculated conformers (gas phase, atoms numbered as in the SMILES, hydrogens last, from a machine-learned potential, ±0.1 kcal/mol):

CCc1ccncc1N(/C=N/O)OC(=O)O:

conformer	shape	ΔE (kcal/mol)
1	C1-C2-C3-C4 70°; C7-C8-N9-C10 82°; C8-N9-C10-N11 18°; C10-N11-O12-H26 178°; C8-N9-O13-C14 -89°	0.00
2	C1-C2-C3-C4 -103°; C7-C8-N9-C10 29°; C8-N9-C10-N11 -139°; C10-N11-O12-H26 -180°; C8-N9-O13-C14 -140°	0.14
3	C1-C2-C3-C4 -102°; C7-C8-N9-C10 30°; C8-N9-C10-N11 -139°; C10-N11-O12-H26 179°; C8-N9-O13-C14 -139°	1.00
4	C1-C2-C3-C4 16°; C7-C8-N9-C10 -23°; C8-N9-C10-N11 138°; C10-N11-O12-H26 -178°; C8-N9-O13-C14 138°	1.16
5	C1-C2-C3-C4 101°; C7-C8-N9-C10 93°; C8-N9-C10-N11 -148°; C10-N11-O12-H26 -179°; C8-N9-O13-C14 -131°	1.24

CCc1ccncc1N(/C=N\O)OC(=O)O:

conformer	shape	ΔE (kcal/mol)
1	C1-C2-C3-C4 97°; C7-C8-N9-C10 -34°; C8-N9-C10-N11 -57°; C10-N11-O12-H26 -179°; C8-N9-O13-C14 134°	0.00
2	C1-C2-C3-C4 78°; C7-C8-N9-C10 23°; C8-N9-C10-N11 52°; C10-N11-O12-H26 179°; C8-N9-O13-C14 70°	0.06
3	C1-C2-C3-C4 -100°; C7-C8-N9-C10 -106°; C8-N9-C10-N11 -177°; C10-N11-O12-H26 179°; C8-N9-O13-C14 106°	0.71
4	C1-C2-C3-C4 97°; C7-C8-N9-C10 -72°; C8-N9-C10-N11 180°; C10-N11-O12-H26 179°; C8-N9-O13-C14 106°	0.76
5	C1-C2-C3-C4 -80°; C7-C8-N9-C10 -33°; C8-N9-C10-N11 -56°; C10-N11-O12-H26 -177°; C8-N9-O13-C14 129°	1.22

C[S@](=O)CC=C=O:

conformer	shape	ΔE (kcal/mol)
1	C1-S2-C4-C5 65°; S2-C4-C5-C6 -122°	0.00
2	C1-S2-C4-C5 -74°; S2-C4-C5-C6 108°	0.46
3	C1-S2-C4-C5 173°; S2-C4-C5-C6 115°	0.75
4	C1-S2-C4-C5 -64°; S2-C4-C5-C6 -94°	0.84

13
C[S@](=O)CC=C=O conformer 1, 0.00 kcal/mol
C -0.995 0.844 1.189
S -0.009 1.620 -0.092
O -0.874 1.728 -1.291
C 1.107 0.209 -0.409
C 0.368 -0.960 -0.975
C 0.365 -2.134 -0.386
O 0.380 -3.172 0.137
H -0.370 0.653 2.060
H -1.422 -0.077 0.797
H -1.782 1.549 1.441
H 1.830 0.604 -1.122
H 1.626 -0.023 0.521
H -0.223 -0.842 -1.871

13
C[S@](=O)CC=C=O conformer 2, 0.46 kcal/mol
C 0.504 -1.632 0.084
S -0.009 -0.569 1.437
O -1.143 -1.253 2.102
C -0.750 0.737 0.401
C 0.282 1.567 -0.292
C 0.501 1.471 -1.586
O 0.684 1.381 -2.729
H 0.994 -2.494 0.530
H -0.389 -1.947 -0.454
H 1.199 -1.103 -0.564
H -1.331 1.329 1.107
H -1.441 0.247 -0.285
H 0.899 2.267 0.250

13
C[S@](=O)CC=C=O conformer 3, 0.75 kcal/mol
C 1.038 0.588 -1.869
S 0.759 0.937 -0.129
O 2.000 0.558 0.586
C -0.404 -0.434 0.150
C -0.703 -0.525 1.611
C -1.906 -0.298 2.091
O -2.975 -0.117 2.506
H 1.398 -0.434 -1.971
H 0.113 0.741 -2.423
H 1.796 1.287 -2.213
H -1.298 -0.244 -0.444
H 0.095 -1.334 -0.213
H 0.088 -0.724 2.318

13
C[S@](=O)CC=C=O conformer 4, 0.84 kcal/mol
C 0.021 -1.577 0.962
S -0.279 -1.174 -0.763
O 0.626 -2.037 -1.556
C 0.507 0.472 -0.735
C -0.179 1.444 0.170
C -1.096 2.282 -0.271
O -1.892 3.026 -0.666
H -0.541 -0.904 1.605
H 1.091 -1.518 1.153
H -0.325 -2.598 1.101
H 0.485 0.790 -1.776
H 1.546 0.308 -0.451
H 0.037 1.487 1.226